## Bonds broken and formed (computed, isolated molecules, 298.15 K, bond dissociation enthalpies in kJ/mol, ±2 kJ/mol)

COC(C)(CCl)OC + hydrogen fluoride, F → COC(C)(CF)OC + hydrogen chloride, Cl
Broken: C-Cl in COC(C)(CCl)OC 356.6, F-H in hydrogen fluoride, F 570.3
Formed: C-F in COC(C)(CF)OC 471.7, Cl-H in hydrogen chloride, Cl 431.1
ΔH = 926.9 - 902.8 = 24.1 kJ/mol

NC1CCC(F)C1 + chlorine, ClCl → NCl + FC1CCC(Cl)C1
Broken: N-C in NC1CCC(F)C1 349.7, Cl-Cl in chlorine, ClCl 242.0
Formed: N-Cl in NCl 256.4, C-Cl in FC1CCC(Cl)C1 346.6
ΔH = 591.7 - 603.0 = -11.3 kJ/mol

Clc1cscc1Cl + water, O → Oc1cscc1Cl + hydrogen chloride, Cl
Broken: C-Cl in Clc1cscc1Cl 411.2, O-H in water, O 496.4
Formed: C-O in Oc1cscc1Cl 476.6, Cl-H in hydrogen chloride, Cl 431.1
ΔH = 907.6 - 907.7 = -0.1 kJ/mol